Calculated positions (Å), relaxed molecules. Atoms in no particular order

atom x y z
C1 -0.756 0.674 -2.108
H2 -1.401 -1.863 3.904
N3 -0.002 1.042 -3.302
H4 -0.489 1.609 1.570
O5 2.310 0.566 -3.308
C6 0.583 -1.576 1.173
H7 -1.657 0.559 3.470
C8 -0.888 -1.404 3.071
C9 -1.218 1.822 -1.324
H10 1.223 -2.175 0.537
C11 0.443 -0.210 0.917
C12 -1.031 -0.044 2.827
H13 1.133 1.498 -0.183
H14 0.048 -3.228 2.429
H15 -1.593 0.004 -2.293
H16 -0.227 1.676 -4.052
N17 -1.576 2.739 -0.717
C18 1.201 0.544 -2.857
C19 -0.369 0.550 1.757
H20 2.198 0.106 -0.274
C21 1.150 0.410 -0.260
C22 0.546 -0.022 -1.585
H23 0.451 -1.106 -1.635
C24 -0.076 -2.171 2.240

SMILES: N#C[C@H]1NC(=O)[C@H]1Cc1ccccc1

---

atom x y z
C1 -0.210 4.403 1.730
H2 2.474 1.278 -0.283
C3 -0.437 2.000 2.148
H4 -1.588 0.516 -0.547
C5 1.655 1.481 0.394
C6 1.013 0.421 1.037
C7 -2.055 -0.886 -2.271
H8 -2.099 -0.024 -2.934
H9 1.750 3.609 0.110
H10 0.418 -0.041 -1.890
C11 0.204 3.050 1.493
C12 -0.033 0.692 1.914
H13 -0.540 -0.125 2.407
C14 0.915 -1.653 -0.570
H15 -0.934 -2.763 -2.194
C16 -0.068 -0.911 -1.443
C17 0.340 -2.721 0.375
C18 -0.793 -1.736 -2.532
C19 1.461 -0.981 0.740
H20 0.904 -2.363 2.431
H21 -0.367 -1.737 -3.533
H22 -3.016 -1.394 -2.282
O23 -0.260 -3.755 0.246
C24 -1.461 -0.506 -0.896
H25 -1.247 2.210 2.831
H26 1.722 -2.070 -1.176
H27 -1.794 -1.196 -0.120
N28 0.790 -2.045 1.482
C29 1.255 2.789 0.612
H30 2.549 -1.037 0.801
N31 -0.543 5.497 1.920

SMILES: N#Cc1ccc([C@H]2NC(=O)[C@H]2C2CCC2)cc1